# Reaction enthalpies from bond strengths (computed, gas phase, 298.15 K, bond dissociation enthalpies in kcal/mol, ±0.5 kcal/mol)

CCCC=CBr + hydrogen chloride (Cl) → CC(Cl)CC=CBr + hydrogen ([H][H]); broken C-H in CCCC=CBr 99.0, Cl-H in hydrogen chloride (Cl) 103.0; formed C-Cl in CC(Cl)CC=CBr 85.6, H-H in hydrogen ([H][H]) 104.1; ΔH 202.0 - 189.7 = 12.3 kcal/mol

CCCC=CC(C)(C)C + hydrogen fluoride (F) → fluoromethane (CF) + CCC=CC(C)(C)C; broken C-C in CCCC=CC(C)(C)C 89.7, F-H in hydrogen fluoride (F) 136.3; formed C-F in fluoromethane (CF) 110.3, C-H in CCC=CC(C)(C)C 101.5; ΔH 226.0 - 211.8 = 14.2 kcal/mol

CCCC=CC(C)C + water (O) → 1-propanol (CCCO) + C=CC(C)C; broken C-C in CCCC=CC(C)C 100.6, O-H in water (O) 118.6; formed C-O in 1-propanol (CCCO) 94.0, C-H in C=CC(C)C 111.0; ΔH 219.2 - 205.0 = 14.2 kcal/mol

CCCC=CC=O + methane (C) → CCC(C)C=CC=O + hydrogen ([H][H]); broken C-H in CCCC=CC=O 82.9, C-H in methane (C) 104.7; formed C-C in CCC(C)C=CC=O 72.4, H-H in hydrogen ([H][H]) 104.1; ΔH 187.6 - 176.5 = 11.1 kcal/mol

CCCC=CCF + chloromethane (CCl) → methane (C) + CCCC(Cl)=CCF; broken H-C in CCCC=CCF 108.2, C-Cl in chloromethane (CCl) 83.6; formed H-C in methane (C) 104.7, C-Cl in CCCC(Cl)=CCF 94.1; ΔH 191.8 - 198.8 = -7.0 kcal/mol